# Bond lengths and angles, calculated (isolated molecules, atoms numbered as in the SMILES, hydrogens last)

## C1C[C@@H]2[C@@H]3CSCC[C@@]23C1

bond	length (Å)
C1-C2	1.532
C2-C3	1.521
C3-C4	1.503
C4-C5	1.490
C5-S6	1.852
S6-C7	1.846
C7-C8	1.549
C8-C9	1.502
C9-C10	1.532
C10-C1	1.531
C9-C3	1.528
C9-C4	1.510
C1-H11	1.091
C1-H12	1.090
C2-H13	1.091
C2-H14	1.089
C3-H15	1.082
C4-H16	1.085
C5-H17	1.089
C5-H18	1.087
C7-H19	1.090
C7-H20	1.089
C8-H21	1.094
C8-H22	1.090
C10-H23	1.092
C10-H24	1.091

angle	value (degrees)
C2-C1-C10	104.9
C1-C2-C3	104.9
C2-C3-C4	120.0
C2-C3-C9	108.5
C4-C3-C9	59.8
C3-C4-C5	139.5
C3-C4-C9	60.9
C5-C4-C9	114.3
C4-C5-S6	102.3
C5-S6-C7	105.9
S6-C7-C8	118.5
C7-C8-C9	103.8
C8-C9-C10	114.9
C8-C9-C3	137.4

## C1C[C@@H]2[C@H]3CSCC[C@@]23C1

bond	length (Å)
C1-C2	1.537
C2-C3	1.513
C3-C4	1.501
C4-C5	1.510
C5-S6	1.806
S6-C7	1.804
C7-C8	1.521
C8-C9	1.518
C9-C10	1.520
C10-C1	1.534
C9-C3	1.513
C9-C4	1.514
C1-H11	1.089
C1-H12	1.089
C2-H13	1.091
C2-H14	1.092
C3-H15	1.082
C4-H16	1.085
C5-H17	1.092
C5-H18	1.091
C7-H19	1.088
C7-H20	1.092
C8-H21	1.094
C8-H22	1.092
C10-H23	1.094
C10-H24	1.092

angle	value (degrees)
C2-C1-C10	104.7
C1-C2-C3	104.4
C2-C3-C4	117.5
C2-C3-C9	108.8
C4-C3-C9	60.3
C3-C4-C5	120.0
C3-C4-C9	60.2
C5-C4-C9	121.8
C4-C5-S6	114.2
C5-S6-C7	95.3
S6-C7-C8	112.2
C7-C8-C9	114.9
C8-C9-C10	116.6
C8-C9-C3	123.2

## N[C@@H](O)CC1CCC1

bond	length (Å)
N1-C2	1.439
C2-O3	1.430
C2-C4	1.514
C4-C5	1.511
C5-C6	1.545
C6-C7	1.544
C7-C8	1.544
C8-C5	1.547
N1-H9	1.011
N1-H10	1.012
C2-H11	1.094
O3-H12	0.959
C4-H13	1.095
C4-H14	1.091
C5-H15	1.090
C6-H16	1.088
C6-H17	1.091
C7-H18	1.088
C7-H19	1.089
C8-H20	1.088
C8-H21	1.092

angle	value (degrees)
N1-C2-O3	114.3
N1-C2-C4	110.1
O3-C2-C4	106.2
C2-C4-C5	113.3
C4-C5-C6	118.4
C4-C5-C8	118.6
C6-C5-C8	88.0
C5-C6-C7	88.3
C6-C7-C8	88.1
C7-C8-C5	88.2

## C#C/C=C\S[C@@H](C=C)[C@@H]1CO1

bond	length (Å)
C1#C2	1.209
C2-C3	1.421
C3=C4	1.344
C4-S5	1.743
S5-C6	1.826
C6-C7	1.501
C7=C8	1.332
C6-C9	1.501
C9-C10	1.462
C10-O11	1.431
O11-C9	1.429
C1-H12	1.061
C3-H13	1.081
C4-H14	1.081
C6-H15	1.093
C7-H16	1.083
C8-H17	1.081
C8-H18	1.080
C9-H19	1.084
C10-H20	1.082
C10-H21	1.083

angle	value (degrees)
C1-C2-C3	179.1
C2-C3-C4	123.0
C3-C4-S5	122.8
C4-S5-C6	100.2
S5-C6-C7	106.4
S5-C6-C9	111.7
C7-C6-C9	113.8
C6-C7-C8	125.2
C6-C9-C10	120.6
C6-C9-O11	115.6
C10-C9-O11	59.3
C9-C10-O11	59.2
C10-O11-C9	61.5